**Calculated conformers (isolated molecules, atoms numbered as in the SMILES, hydrogens last, machine-learned potential, ±0.1 kcal/mol)**

**CC(=O)N[C@@H]1CCC(=O)[C@@H](Br)C1**

| conformer | shape | relative energy (kcal/mol) |
| --- | --- | --- |
| 1 | C1-C2-N4-C5 175°; C2-N4-C5-C6 -78° | 0.00 |
| 2 | C1-C2-N4-C5 179°; C2-N4-C5-C6 64° | 0.46 |
| 3 | C1-C2-N4-C5 12°; C2-N4-C5-C6 -151° | 2.34 |
| 4 | C1-C2-N4-C5 -180°; C2-N4-C5-C6 59° | 2.86 |
| 5 | C1-C2-N4-C5 179°; C2-N4-C5-C6 -74° | 4.27 |

**CC(=O)N[C@@H]1CCC(=O)[C@H](Br)C1**

| conformer | shape | relative energy (kcal/mol) |
| --- | --- | --- |
| 1 | C1-C2-N4-C5 178°; C2-N4-C5-C6 -80° | 0.00 |
| 2 | C1-C2-N4-C5 -175°; C2-N4-C5-C6 -157° | 0.10 |
| 3 | C1-C2-N4-C5 -172°; C2-N4-C5-C6 -158° | 1.58 |
| 4 | C1-C2-N4-C5 -179°; C2-N4-C5-C6 62° | 1.92 |
| 5 | C1-C2-N4-C5 12°; C2-N4-C5-C6 -151° | 3.52 |